Acidities, calculated (gas phase, 298.15 K, machine-learned potential, ±0.6 kcal/mol)

**COc1cccc(OCNC(C)=O)c1**

ion formed: atom | deprotonation enthalpy (kcal/mol)
COc1cccc(OC[N-]C(C)=O)c1: N | 347.3
[CH2-]C(=O)NCOc1cccc(OC)c1: C | 363.0

**COc1cccc(OCS)c1**

COc1cccc(OC[S-])c1: S | 340.5